**Bond strengths (calculated, gas phase, 298.15 K, from a machine-learned potential, ±2 kJ/mol)**

**CC1(CN)OCCO1**

bond: radicals formed, bond dissociation enthalpy (kJ/mol)
C-C: C[C]1OCCO1 + [CH2]N, 336
C-C: [CH3] + NC[C]1OCCO1, 367
C-N: [CH2]C1(C)OCCO1 + [NH2], 374
C-H: CC1([CH]N)OCCO1 + [H], 389
C-H: CC1(CN)O[CH]CO1 + [H], 397
N-H: CC1(C[NH])OCCO1 + [H], 425
C-H: [CH2]C1(CN)OCCO1 + [H], 432

**COc1c(F)coc1F**

C-O: [CH3] + [O]c1c(F)coc1F, 240
C-H: [CH2]Oc1c(F)coc1F + [H], 412
C-O: C[O] + Fc1[c]c(F)oc1, 431
C-H: COc1c(F)[c]oc1F + [H], 513
C-F: COc1[c]coc1F + [F], 528
C-F: COc1[c]occ1F + [F], 535

**CC(=O)OCNCCO**

C-C: [CH2]NCOC(C)=O + [CH2]O, 336
C-O: CC([O])=O + [CH2]NCCO, 358
C-N: [CH2]OC(C)=O + [NH]CCO, 363
C-N: CC(=O)OC[NH] + [CH2]CO, 366
C-H: CC(=O)OCN[CH]CO + [H], 387
C-H: CC(=O)OCNC[CH]O + [H], 387
C-C: [CH3] + O=[C]OCNCCO, 390
C-O: [CH2]CNCOC(C)=O + [OH], 395
C-H: CC(=O)O[CH]NCCO + [H], 403
C-H: [CH2]C(=O)OCNCCO + [H], 405
N-H: CC(=O)OC[N]CCO + [H], 410
C-O: C[C]=O + [O]CNCCO, 414
O-H: CC(=O)OCNCC[O] + [H], 446

**C=Cc1cncnc1C**

C-H: [CH2]c1ncncc1C=C + [H], 384
C-C: C=Cc1[c]ncnc1 + [CH3], 412
C-H: C=[C]c1cncnc1C + [H], 427
C-H: C=Cc1[c]ncnc1C + [H], 443
C-H: C=Cc1cn[c]nc1C + [H], 456
C-H: [CH]=Cc1cncnc1C + [H], 466
C-C: [CH]=C + Cc1[c]cncn1, 486

**COC(=O)OCN(C)C**

C-N: C[N]COC(=O)OC + [CH3], 341
C-N: [CH2]OC(=O)OC + C[N]C, 352
C-O: COC([O])=O + [CH2]N(C)C, 360
C-O: [CH3] + CN(C)COC([O])=O, 363
C-H: [CH2]N(C)COC(=O)OC + [H], 394
C-H: COC(=O)O[CH]N(C)C + [H], 404
C-H: [CH2]OC(=O)OCN(C)C + [H], 415
C-O: C[O] + CN(C)CO[C]=O, 421
C-O: CO[C]=O + CN(C)C[O], 428

**CC[Si](C)(C)C**

C-C: [CH3] + [CH2][Si](C)(C)C, 361
C-Si: [CH2]C + C[Si](C)C, 372
C-Si: CC[Si](C)C + [CH3], 388
C-H: C[CH][Si](C)(C)C + [H], 406
C-H: [CH2]C[Si](C)(C)C + [H], 411
C-H: [CH2][Si](C)(C)CC + [H], 424

**COC(=O)C(C)CO**

C-C: C[CH]C(=O)OC + [CH2]O, 340
C-C: COC(=O)[CH]CO + [CH3], 356
C-O: [CH3] + CC(CO)C([O])=O, 373
C-H: COC(=O)[C](C)CO + [H], 387
C-C: CO[C]=O + C[CH]CO, 395
C-H: COC(=O)C(C)[CH]O + [H], 398
C-O: [CH2]C(C)C(=O)OC + [OH], 405
C-O: C[O] + CC([C]=O)CO, 423
C-H: [CH2]OC(=O)C(C)CO + [H], 424
C-H: [CH2]C(CO)C(=O)OC + [H], 427
O-H: COC(=O)C(C)C[O] + [H], 449

**NCc1ccccc1S**

C-N: [NH2] + [CH2]c1ccccc1S, 313
S-H: NCc1ccccc1[S] + [H], 341
C-H: N[CH]c1ccccc1S + [H], 344
C-S: NCc1[c]cccc1 + [SH], 375
C-C: [CH2]N + Sc1[c]cccc1, 408
N-H: [NH]Cc1ccccc1S + [H], 425
C-H: NCc1[c]cccc1S + [H], 469
C-H: NCc1cc[c]cc1S + [H], 472
C-H: NCc1c[c]ccc1S + [H], 473
C-H: NCc1ccc[c]c1S + [H], 474